Calculated enthalpies of homolysis (isolated molecules, 298.15 K, some bonds left out, machine-learned potential, ±0.6 kcal/mol)

CS(=O)CC(=S)OCc1ccc(C#N)cc1:

| bond | radicals formed | enthalpy of homolysis (kcal/mol) |
| --- | --- | --- |
| C-S | [CH3] + N#Cc1ccc(COC(=S)C[S]=O)cc1 | 56.2 |
| C-S | C[S]=O + [CH2]C(=S)OCc1ccc(C#N)cc1 | 44.2 |
| C-C | [CH2]S(C)=O + N#Cc1ccc(CO[C]=S)cc1 | 90.7 |
| C-O | CS(=O)C[C]=S + N#Cc1ccc(C[O])cc1 | 96.0 |
| C-O | CS(=O)CC([O])=S + [CH2]c1ccc(C#N)cc1 | 51.8 |
| C-C | [CH2]OC(=S)CS(C)=O + N#Cc1cc[c]cc1 | 104.3 |
| C-C | CS(=O)CC(=S)OCc1cc[c]cc1 + [C]#N | 134.0 |
| C-H | [CH2]S(=O)CC(=S)OCc1ccc(C#N)cc1 + [H] | 101.6 |
| C-H | CS(=O)[CH]C(=S)OCc1ccc(C#N)cc1 + [H] | 92.6 |
| C-H | CS(=O)CC(=S)O[CH]c1ccc(C#N)cc1 + [H] | 86.6 |
| C-H | CS(=O)CC(=S)OCc1[c]cc(C#N)cc1 + [H] | 114.5 |
| C-H | CS(=O)CC(=S)OCc1c[c]c(C#N)cc1 + [H] | 114.5 |

CS(=O)COC(=S)CC(=O)O:

| bond | radicals formed | enthalpy of homolysis (kcal/mol) |
| --- | --- | --- |
| C-S | [CH3] + O=[S]COC(=S)CC(=O)O | 55.8 |
| C-S | C[S]=O + [CH2]OC(=S)CC(=O)O | 50.7 |
| C-O | [CH2]S(C)=O + [O]C(=S)CC(=O)O | 62.6 |
| C-C | CS(=O)CO[C]=S + [CH2]C(=O)O | 85.8 |
| C-C | [CH2]C(=S)OCS(C)=O + O=[C]O | 80.4 |
| C-O | CS(=O)COC(=S)C[C]=O + [OH] | 109.1 |
| C-H | [CH2]S(=O)COC(=S)CC(=O)O + [H] | 101.5 |
| C-H | CS(=O)[CH]OC(=S)CC(=O)O + [H] | 99.1 |
| C-H | CS(=O)COC(=S)[CH]C(=O)O + [H] | 89.9 |
| O-H | CS(=O)COC(=S)CC([O])=O + [H] | 111.3 |